**Computed bond dissociation enthalpies of CNc1ncc[nH]1 (isolated molecules, 298.15 K, some bonds left out, from a machine-learned potential, ±0.019 eV)**

bond: radicals formed; bond dissociation enthalpy (eV)
C-N: [CH3] + [NH]c1ncc[nH]1; 2.819
N-H: CNC1=NC=C[N]1 + [H]; 3.397
C-H: [CH2]Nc1ncc[nH]1 + [H]; 3.997
C-N: C[NH] + [c]1ncc[nH]1; 4.612
C-H: CNc1n[c]c[nH]1 + [H]; 5.099
C-H: CNc1nc[c][nH]1 + [H]; 5.205